# Electron affinities of radicals (computed, gas phase, 298.15 K, ±0.02 eV)

radical: anion; electron affinity (eV)
- CS(=O)(=O)C=CCC[NH]: CS(=O)(=O)C=CCC[NH-]; 1.466
- [CH2]S(=O)C=CCOC: [CH2-]S(=O)C=CCOC; 1.882
- CP(C)CC=CCC[O]: CP(C)CC=CCC[O-]; 2.146
- [CH2]C(=O)OC=CCOC: [CH2-]C(=O)OC=CCOC; 2.279
- [CH2]S(=O)(=O)C=CCOC: [CH2-]S(=O)(=O)C=CCOC; 2.297
- CP(C)(=O)C=CCC[O]: CP(C)(=O)C=CCC[O-]; 2.309
- COCC=C[S]: COCC=C[S-]; 2.359
- [CH2]S(=O)(=O)C=CCCN: [CH2-]S(=O)(=O)C=CCCN; 2.412
- [CH2]S(=O)(=O)C=CCF: [CH2-]S(=O)(=O)C=CCF; 2.478
- [CH2]S(=O)(=O)C=CCC=O: [CH2-]S(=O)(=O)C=CCC=O; 2.490
- CS(=O)(=O)C=C[CH]C=O: CS(=O)(=O)C=C[CH-]C=O; 2.912
- COCC=CP([O])(=O)O: COCC=CP(=O)([O-])O; 4.288